Calculated bond dissociation enthalpies (gas phase, 298.15 K, from a machine-learned potential, ±0.5 kcal/mol)

**CCC1CC1CO**

bond,radicals formed,bond dissociation enthalpy (kcal/mol)
C-C,[CH3] + [CH2]C1CC1CO,87.0
C-C,[CH2]C + OCC1[CH]C1,98.3
C-C,CCC1[CH]C1 + [CH2]O,96.4
C-O,[CH2]C1CC1CC + [OH],91.9
C-H,[CH2]CC1CC1CO + [H],101.5
C-H,C[CH]C1CC1CO + [H],97.1
C-H,CC[C]1CC1CO + [H],106.2
C-H,CCC1[CH]C1CO + [H],109.0
C-H,CCC1C[C]1CO + [H],107.5
C-H,CCC1CC1[CH]O + [H],94.6
O-H,CCC1CC1C[O] + [H],105.2

**C=Cc1cccc(S(C)(=O)=O)c1C(C)=O**

bond,radicals formed,bond dissociation enthalpy (kcal/mol)
C-C,[CH]=C + CC(=O)c1[c]cccc1S(C)(=O)=O,115.5
C-S,C=Cc1ccc[c]c1C(C)=O + C[S](=O)=O,81.4
C-S,C=Cc1cccc([S](=O)=O)c1C(C)=O + [CH3],74.2
C-C,C=Cc1[c]c(S(C)(=O)=O)ccc1 + C[C]=O,95.3
C-C,C=Cc1cccc(S(C)(=O)=O)c1[C]=O + [CH3],86.8
C-H,[CH]=Cc1cccc(S(C)(=O)=O)c1C(C)=O + [H],111.4
C-H,C=[C]c1cccc(S(C)(=O)=O)c1C(C)=O + [H],102.8
C-H,C=Cc1[c]ccc(S(C)(=O)=O)c1C(C)=O + [H],112.5
C-H,C=Cc1c[c]cc(S(C)(=O)=O)c1C(C)=O + [H],113.3
C-H,C=Cc1cc[c]c(S(C)(=O)=O)c1C(C)=O + [H],115.2
C-H,[CH2]S(=O)(=O)c1cccc(C=C)c1C(C)=O + [H],104.4
C-H,[CH2]C(=O)c1c(C=C)cccc1S(C)(=O)=O + [H],97.4